## Conformers, calculated (gas phase, atoms numbered as in the SMILES, hydrogens last, ±0.1 kcal/mol)

### O=Cc1cccnc1C#C[C@H]1CC[C@H](Oc2cnsc2)[C@H]1Br

conformer: shape | relative energy (kcal/mol)
1: O1-C2-C3-C4 0°; C13-C14-O15-C16 169°; C14-O15-C16-C17 -179° | 0.00
2: O1-C2-C3-C4 -1°; C13-C14-O15-C16 77°; C14-O15-C16-C17 180° | 0.57
3: O1-C2-C3-C4 -1°; C13-C14-O15-C16 169°; C14-O15-C16-C17 -1° | 0.63
4: O1-C2-C3-C4 -2°; C13-C14-O15-C16 171°; C14-O15-C16-C17 -4° | 0.71
5: O1-C2-C3-C4 -1°; C13-C14-O15-C16 170°; C14-O15-C16-C17 -2° | 1.33

### CCO[C@]12CC[C@H](C(C)=O)[C@@H]1C[C@H](NC(=O)c1ccn[nH]1)S2

1: C1-C2-O3-C4 -160°; C2-O3-C4-C5 -65°; C6-C7-C8-C9 6°; C12-C13-N14-C15 166°; C13-N14-C15-O16 -10° | 0.00
2: C1-C2-O3-C4 -163°; C2-O3-C4-C5 -66°; C6-C7-C8-C9 8°; C12-C13-N14-C15 158°; C13-N14-C15-O16 -8° | 0.28
3: C1-C2-O3-C4 -64°; C2-O3-C4-C5 -43°; C6-C7-C8-C9 -178°; C12-C13-N14-C15 90°; C13-N14-C15-O16 0° | 2.98
4: C1-C2-O3-C4 -166°; C2-O3-C4-C5 -68°; C6-C7-C8-C9 10°; C12-C13-N14-C15 152°; C13-N14-C15-O16 151° | 5.04
5: C1-C2-O3-C4 -171°; C2-O3-C4-C5 -62°; C6-C7-C8-C9 179°; C12-C13-N14-C15 82°; C13-N14-C15-O16 -3° | 5.30